Calculated acidities (isolated molecules, 298.15 K, ±0.6 kcal/mol)

**CN(C)c1cc(S)ccc1C(F)(F)F**

{"ion_formed": "CN(C)c1cc([S-])ccc1C(F)(F)F", "atom": "S", "deprotonation_enthalpy_kcal_per_mol": 330.0}

**NC(=O)c1cc[nH]c1**

{"ion_formed": "NC(=O)c1cc[n-]c1", "atom": "N", "deprotonation_enthalpy_kcal_per_mol": 346.2}
{"ion_formed": "[NH-]C(=O)c1cc[nH]c1", "atom": "N", "deprotonation_enthalpy_kcal_per_mol": 362.3}

**O=[N+]([O-])CS(=O)(=O)NCCc1ccccc1**

{"ion_formed": "O=[N+]([O-])[CH-]S(=O)(=O)NCCc1ccccc1", "atom": "C", "deprotonation_enthalpy_kcal_per_mol": 330.2}
{"ion_formed": "O=[N+]([O-])CS(=O)(=O)[N-]CCc1ccccc1", "atom": "N", "deprotonation_enthalpy_kcal_per_mol": 333.9}

**CC(=O)OC=CN(C)CC(C)(C)C**

{"ion_formed": "[CH2-]C(=O)OC=CN(C)CC(C)(C)C", "atom": "C", "deprotonation_enthalpy_kcal_per_mol": 364.4}

**CS(=O)(=O)C1C=CCCC1c1ccc(C#N)cc1**

{"ion_formed": "CS(=O)(=O)[C-]1C=CCCC1c1ccc(C#N)cc1", "atom": "C", "deprotonation_enthalpy_kcal_per_mol": 343.7}
{"ion_formed": "[CH2-]S(=O)(=O)C1C=CCCC1c1ccc(C#N)cc1", "atom": "C", "deprotonation_enthalpy_kcal_per_mol": 357.4}

**N#Cc1cccc(NC(=O)CCN)c1**

{"ion_formed": "N#Cc1cccc([N-]C(=O)CCN)c1", "atom": "N", "deprotonation_enthalpy_kcal_per_mol": 338.1}
{"ion_formed": "N#Cc1cccc(NC(=O)[CH-]CN)c1", "atom": "C", "deprotonation_enthalpy_kcal_per_mol": 357.0}